Geometry and vibrations of CS(=O)(=O)C/C=N\CCc1ccccc1, C11H15NO2S, calculated (isolated molecules, Å, at the energy minimum)

Frequencies (harmonic, cm-1): 25, 48, 60, 73, 82, 129, 170, 205, 222, 239, 301, 314, 327, 367, 372, 412, 463, 484, 504, 537, 555, 606, 628, 704, 714, 768, 777, 794, 840, 864, 872, 927, 942, 967, 982, 991, 997, 1008, 1016, 1022, 1050, 1060, 1067, 1107, 1169, 1173, 1188, 1199, 1216, 1234, 1250, 1260, 1334, 1353, 1362, 1369, 1375, 1384, 1425, 1449, 1456, 1459, 1484, 1487, 1490, 1533, 1630, 1652, 1710, 3010, 3051, 3058, 3068, 3073, 3107, 3128, 3158, 3165, 3165, 3173, 3181, 3189, 3197, 3207
Zero-point energy: 647.0 kJ/mol
Entropy at 298.15 K (vibrations below 60 cm^-1 counted as 60): 509.7 J/(mol K)
Rotational constants (GHz): 0.786, 0.390, 0.316

30
CS(=O)(=O)C/C=N\CCc1ccccc1 C11H15NO2S
C -0.695 1.750 -0.817
S -2.241 2.027 -0.021
O -3.211 2.376 -1.016
O -2.024 2.885 1.108
C -2.685 0.416 0.610
C -1.761 -0.031 1.710
N -1.005 -1.051 1.754
C -0.915 -1.989 0.650
C 0.546 -2.389 0.438
C 1.381 -1.241 -0.055
C 1.971 -0.347 0.841
C 2.704 0.741 0.379
C 2.857 0.953 -0.988
C 2.276 0.068 -1.890
C 1.544 -1.020 -1.423
H -0.837 1.064 -1.648
H -0.374 2.723 -1.182
H 0.025 1.359 -0.102
H -3.687 0.584 1.011
H -2.757 -0.262 -0.235
H -1.754 0.622 2.579
H -1.325 -1.613 -0.293
H -1.486 -2.876 0.934
H 0.579 -3.204 -0.287
H 0.938 -2.763 1.383
H 1.847 -0.507 1.903
H 3.156 1.423 1.085
H 3.430 1.796 -1.347
H 2.398 0.219 -2.953
H 1.102 -1.712 -2.129